# Enthalpies of isomers of C17H24ClN3O2, calculated (isolated molecules, 298.15 K, machine-learned potential, ±1 kcal/mol)

isomer	enthalpy above the lowest of these (kcal/mol)
C=CC[C@H](C)[C@]1(C(C)=O)CN[C@H]2c3cocc3[C@@H](NC)N[C@]21Cl	11.5
C=C[C@H]1N[C@H](C)C[C@H]2[C@@H]1[C@](Cl)(CC(=O)c1cnco1)C[C@@H]2NC	0.0